Calculated bonds broken and formed (gas phase, 298.15 K, bond dissociation enthalpies in kcal/mol, ±0.5 kcal/mol):

C#CN1CCC(C(F)(F)F)CC1 + hydrogen fluoride (F) → C#CN1CCC(F)CC1 + fluoroform (FC(F)F)
Broken: C-C in C#CN1CCC(C(F)(F)F)CC1 100.6, F-H in hydrogen fluoride (F) 136.3
Formed: C-F in C#CN1CCC(F)CC1 115.2, C-H in fluoroform (FC(F)F) 106.6
ΔH = 236.9 - 221.8 = 15.1 kcal/mol

C#CN1CCC(N)CC1 + ammonia (N) → NC1CCN(N)CC1 + acetylene (C#C)
Broken: N-C in C#CN1CCC(N)CC1 115.5, N-H in ammonia (N) 107.2
Formed: N-N in NC1CCN(N)CC1 64.4, C-H in acetylene (C#C) 133.2
ΔH = 222.7 - 197.6 = 25.1 kcal/mol